Computed electron affinities of radicals (gas phase, 298.15 K, machine-learned potential, ±0.5 kcal/mol)

radical                 anion                    electron affinity (kcal/mol)
[C]#Cc1ccncc1C=C        [C-]#Cc1ccncc1C=C        84.6
[C]#Cc1ccncc1CO         [C-]#Cc1ccncc1CO         91.2
C#Cc1ccncc1C[O]         C#Cc1ccncc1C[O-]         54.8
[C]#Cc1ccncc1Cc1ccccc1  [C-]#Cc1ccncc1Cc1ccccc1  86.1
[C]#Cc1ccncc1Cl         [C-]#Cc1ccncc1Cl         87.5
[C]#Cc1ccncc1NC(C)=O    [C-]#Cc1ccncc1NC(C)=O    91.5
C#Cc1ccncc1[N]C(C)=O    C#Cc1ccncc1[N-]C(C)=O    69.3
C#Cc1ccncc1NC([CH2])=O  C#Cc1ccncc1NC([CH2-])=O  50.3
[C]#Cc1ccncc1O          [C-]#Cc1ccncc1O          89.3
C#Cc1ccncc1[O]          C#Cc1ccncc1[O-]          64.8